One bond to hydrogen stretched or pressed, computed positions (Å) and forces (kJ/mol/Å, ±0.9). Atoms in the order of the SMILES, hydrogens last

molecule	bond	relaxed length (Å)	length (Å)	force on H, away from its neighbour (kJ/mol/Å)	energy above the relaxed shape (kJ/mol)
C/N=C(/CCCO)C(C)C	C4–H15	1.091	1.418	-426.0	94.7

C/N=C(/CCCO)C(C)C:

atom x y z Fx Fy Fz
C1 2.166 -1.526 -0.075 3.5 0.2 1.2
N2 1.542 -0.237 -0.346 -2.7 10.2 -4.2
C3 0.269 -0.141 -0.394 -34.8 -11.4 -12.5
C4 -0.290 1.232 -0.686 -299.2 -17.7 -136.1
C5 -0.407 2.137 0.550 -30.4 -1.4 -17.0
C6 0.879 2.200 1.366 7.2 -6.6 -2.2
O7 2.017 2.453 0.572 2.2 -2.1 -3.6
C8 -0.699 -1.292 -0.219 -5.1 -0.9 1.2
C9 -1.869 -0.939 0.696 0.0 -2.6 -0.6
C10 -1.203 -1.742 -1.593 0.3 -2.5 -1.7
H11 1.869 -2.286 -0.799 -0.7 1.5 0.2
H12 1.920 -1.892 0.924 -0.2 0.6 0.2
H13 3.245 -1.405 -0.132 -2.4 -0.1 -0.3
H14 0.383 1.711 -1.396 -24.4 -1.0 -15.2
H15 -1.559 1.125 -1.310 383.9 35.0 181.5
H16 -0.664 3.139 0.202 0.7 -2.3 0.6
H17 -1.217 1.802 1.201 0.3 0.6 1.2
H18 1.006 1.268 1.926 -0.2 -0.7 0.6
H19 0.811 3.009 2.092 -3.2 0.6 -0.8
H20 2.184 1.628 0.087 0.9 2.9 2.6
H21 -0.162 -2.127 0.233 -0.1 1.2 -0.5
H22 -2.512 -1.810 0.823 1.2 -0.4 0.4
H23 -2.476 -0.138 0.274 1.1 -0.2 0.8
H24 -1.526 -0.624 1.681 0.0 -0.2 1.4
H25 -1.750 -0.938 -2.087 1.3 -1.8 1.2
H26 -1.877 -2.592 -1.489 0.8 -0.4 1.3
H27 -0.378 -2.035 -2.242 -0.2 -0.3 0.2